Computed positions (Å), a relaxed molecule. Atoms in the order of the SMILES, hydrogens last

| atom | x (Å) | y (Å) | z (Å) |
| --- | --- | --- | --- |
| C1 | 2.494 | 0.769 | -0.626 |
| C2 | 1.438 | -0.020 | -0.802 |
| C3 | 0.033 | 0.421 | -0.550 |
| C4 | -0.712 | -0.510 | 0.370 |
| O5 | -0.269 | -1.543 | 0.806 |
| C6 | -2.150 | -0.049 | 0.721 |
| O7 | -2.582 | 0.985 | 0.279 |
| S8 | -3.073 | -1.115 | 1.773 |
| H9 | 3.495 | 0.419 | -0.827 |
| H10 | 2.384 | 1.786 | -0.275 |
| H11 | 1.574 | -1.038 | -1.144 |
| H12 | -0.010 | 1.427 | -0.132 |
| H13 | -0.550 | 0.469 | -1.476 |
| H14 | -2.070 | -2.000 | 1.883 |

Bonds of each atom but hydrogen, with their lengths:
C1: C2 1.330, H9 1.079, H10 1.081
C2: C1 1.330, C3 1.494, H11 1.082
C3: C2 1.494, C4 1.506, H12 1.090, H13 1.095
C4: C3 1.506, O5 1.206, C6 1.550
O5: C4 1.206
C6: C4 1.550, O7 1.205, S8 1.759
O7: C6 1.205
S8: C6 1.759, H14 1.342

Double bonds: C1=C2, C4=O5, C6=O7

SMILES: C=CCC(=O)C(=O)S